# Isomers (calculated, gas phase, 298.15 K)

## C9H19ClN2O3 (±0.011 eV)

isomer: ΔH relative to the lowest isomer listed (eV)
- CO[C@]1([C@@H](N)Cl)CO[C@H](NC(C)(C)C)O1: 0.000
- CO[C@]1([C@H](N)Cl)CO[C@@H](NC(C)(C)C)O1: 0.005
- CO[C@]1([C@@H](N)Cl)CO[C@@H](NC(C)(C)C)O1: 0.019
- CO[C@]1([C@H](N)Cl)CO[C@H](NC(C)(C)C)O1: 0.042

## C17H30N6 (±0.04 eV)

- CN(C)[C@H]1NC[C@@H]2CCCC[C@]23CCN(Cc2cn[nH]n2)C[C@H]13: 0.128
- CN([C@@H]1CC[C@@H](/C=N/c2nnc[nH]2)CC1)[C@H]1CCCC[C@H]1CN: 0.000

## C6H9FN2 (±0.008 eV)

- C/N=C(\CC#N)CCF: 0.030
- C/N=C(/CC#N)CCF: 0.000

## C7H11NO (±0.008 eV)

- CC[C@H]1CO[C@@H](C#N)C1: 0.007
- CC[C@H]1CO[C@H](C#N)C1: 0.000

## C11H18OS (±0.02 eV)

- C1CC[C@]23CSCC[C@H]2CO[C@@H]3C1: 0.000
- C=C[C@H](S/C=C\COC)C1CCC1: 2.683
- C=C[C@H](COC)S/C=C\C1CCC1: 2.745
- C1C[C@H]2CC[C@H]3OCS[C@H]3C[C@@H]2C1: 0.231

## C14H23N3O6S (±0.015 eV)

- C[C@H](N(O)[C@]12OCC[C@H]1CCC[C@@H]2COc1cnon1)S(C)(=O)=O: 0.000
- C[C@H](N(O)[C@]12OCC[C@@H]1CCC[C@@H]2COc1cnon1)S(C)(=O)=O: 0.176
- C[C@H](N(O)[C@@]12OCC[C@H]1CCC[C@H]2COc1cnon1)S(C)(=O)=O: 0.212
- C[C@H](N(O)[C@]12OCC[C@H]1CCC[C@H]2COc1cnon1)S(C)(=O)=O: 0.071

## C10H8N2O2 (±0.01 eV)

- N#CCC(=O)/C=C(/O)c1ccncc1: 0.582
- N#CCC(=O)/C=C(\O)c1ccncc1: 0.000

## C7H9NO (±0.008 eV)

- CC/C=C\C(=O)CC#N: 0.098
- CC/C=C/C(=O)CC#N: 0.000